Vibrations, computed (isolated molecules, harmonic):

**O=C(O)[C@@H]1C[C@H](S)CO1, C5H8O3S**

Frequencies (harmonic, cm-1): 52, 96, 138, 191, 236, 301, 320, 356, 487, 558, 641, 679, 700, 746, 800, 833, 904, 932, 964, 969, 1020, 1059, 1106, 1127, 1179, 1223, 1241, 1256, 1300, 1317, 1338, 1349, 1389, 1418, 1496, 1527, 1843, 2709, 3035, 3061, 3073, 3110, 3115, 3142, 3683
Zero-point energy: 347.0 kJ/mol
Entropy at 298.15 K (vibrations below 60 cm^-1 counted as 60): 388.5 J/(mol K)
Rotational constants (GHz): 1.975, 1.209, 1.060

**O=C(O)[C@@H]1C[C@H]([N+](=O)[O-])CO1, C5H7NO5**

Frequencies (harmonic, cm-1): 21, 65, 93, 148, 201, 259, 299, 362, 431, 452, 558, 593, 641, 694, 727, 740, 780, 853, 878, 960, 977, 996, 1015, 1085, 1101, 1141, 1184, 1221, 1253, 1258, 1313, 1325, 1333, 1342, 1393, 1414, 1425, 1478, 1520, 1616, 1837, 3063, 3095, 3110, 3145, 3159, 3166, 3774
Zero-point energy: 355.9 kJ/mol
Entropy at 298.15 K (vibrations below 60 cm^-1 counted as 60): 408.6 J/(mol K)
Rotational constants (GHz): 1.744, 0.997, 0.832

**O=C(O)[C@@H]1CO[C@@H](Br)C1, C5H7BrO3**

Frequencies (harmonic, cm-1): 34, 39, 112, 173, 240, 321, 337, 437, 555, 588, 626, 674, 753, 792, 840, 945, 966, 980, 1005, 1061, 1100, 1143, 1161, 1205, 1237, 1262, 1294, 1307, 1328, 1338, 1406, 1424, 1494, 1522, 1820, 3074, 3077, 3107, 3138, 3159, 3179, 3769
Zero-point energy: 323.1 kJ/mol
Entropy at 298.15 K (vibrations below 60 cm^-1 counted as 60): 397.9 J/(mol K)
Rotational constants (GHz): 2.958, 0.531, 0.528

**O=C(O)[C@@H]1CO[C@@H](C(=O)O)C1, C6H8O5**

Frequencies (harmonic, cm-1): 33, 46, 65, 109, 184, 262, 320, 328, 429, 481, 570, 582, 592, 679, 718, 731, 742, 782, 844, 871, 941, 961, 983, 998, 1090, 1102, 1123, 1167, 1208, 1229, 1240, 1260, 1307, 1318, 1335, 1353, 1385, 1411, 1427, 1494, 1531, 1820, 1850, 3030, 3087, 3096, 3105, 3140, 3163, 3672, 3771
Zero-point energy: 388.6 kJ/mol
Entropy at 298.15 K (vibrations below 60 cm^-1 counted as 60): 418.2 J/(mol K)
Rotational constants (GHz): 2.695, 0.665, 0.599

**O=C(O)[C@@H]1CO[C@H](C(=O)O)C1, C6H8O5**

Frequencies (harmonic, cm-1): 30, 52, 89, 143, 189, 245, 279, 344, 419, 448, 559, 565, 604, 623, 681, 717, 766, 786, 818, 866, 951, 980, 987, 1011, 1079, 1098, 1140, 1170, 1183, 1214, 1235, 1250, 1300, 1312, 1321, 1332, 1398, 1412, 1428, 1489, 1530, 1815, 1828, 3078, 3087, 3096, 3114, 3134, 3155, 3772, 3773
Zero-point energy: 388.2 kJ/mol
Entropy at 298.15 K (vibrations below 60 cm^-1 counted as 60): 414.4 J/(mol K)
Rotational constants (GHz): 1.623, 1.033, 0.845

**O=C(O)[C@@H]1CO[C@H](Cl)C1, C5H7ClO3**

Frequencies (harmonic, cm-1): 41, 61, 121, 234, 292, 347, 400, 460, 538, 610, 620, 682, 762, 797, 833, 931, 956, 996, 999, 1060, 1108, 1148, 1176, 1206, 1225, 1253, 1292, 1319, 1331, 1345, 1396, 1416, 1493, 1531, 1819, 3073, 3084, 3088, 3147, 3165, 3169, 3772
Zero-point energy: 324.8 kJ/mol
Entropy at 298.15 K (vibrations below 60 cm^-1 counted as 60): 383.8 J/(mol K)
Rotational constants (GHz): 1.995, 1.177, 1.020